# Bond lengths and angles (calculated, gas phase, atoms numbered as in the SMILES, hydrogens last)

## C=CCC(=O)CC(=O)C1CC1

bond,length (Å)
C1=C2,1.332
C2-C3,1.502
C3-C4,1.516
C4=O5,1.209
C4-C6,1.520
C6-C7,1.519
C7=O8,1.214
C7-C9,1.480
C9-C10,1.514
C10-C11,1.484
C11-C9,1.516
C1-H12,1.082
C1-H13,1.080
C2-H14,1.084
C3-H15,1.091
C3-H16,1.089
C6-H17,1.087
C6-H18,1.088
C9-H19,1.079
C10-H20,1.079
C10-H21,1.078
C11-H22,1.079
C11-H23,1.078

angle,value (degrees)
C1-C2-C3,124.0
C2-C3-C4,109.9
C3-C4-O5,122.6
C3-C4-C6,115.7
O5-C4-C6,121.7
C4-C6-C7,108.0
C6-C7-O8,121.1
C6-C7-C9,116.4
O8-C7-C9,122.5
C7-C9-C10,116.6
C7-C9-C11,116.4
C10-C9-C11,58.6
C9-C10-C11,60.8
C10-C11-C9,60.6

## C=CCC(=O)CC(=O)SC

bond,length (Å)
C1=C2,1.332
C2-C3,1.499
C3-C4,1.517
C4=O5,1.208
C4-C6,1.522
C6-C7,1.513
C7=O8,1.208
C7-S9,1.764
S9-C10,1.797
C1-H11,1.080
C1-H12,1.082
C2-H13,1.085
C3-H14,1.091
C3-H15,1.089
C6-H16,1.092
C6-H17,1.090
C10-H18,1.085
C10-H19,1.086
C10-H20,1.086

angle,value (degrees)
C1-C2-C3,124.1
C2-C3-C4,113.0
C3-C4-O5,122.0
C3-C4-C6,117.8
O5-C4-C6,120.1
C4-C6-C7,114.1
C6-C7-O8,123.6
C6-C7-S9,113.4
O8-C7-S9,123.0
C7-S9-C10,98.8

## C=CCC(=O)CC(=O)[SiH3]

bond,length (Å)
C1=C2,1.331
C2-C3,1.502
C3-C4,1.514
C4=O5,1.213
C4-C6,1.511
C6-C7,1.520
C7=O8,1.217
C7-Si9,1.924
C1-H10,1.080
C1-H11,1.082
C2-H12,1.084
C3-H13,1.091
C3-H14,1.089
C6-H15,1.090
C6-H16,1.096
Si9-H17,1.473
Si9-H18,1.475
Si9-H19,1.470

angle,value (degrees)
C1-C2-C3,124.0
C2-C3-C4,109.4
C3-C4-O5,121.8
C3-C4-C6,116.9
O5-C4-C6,121.2
C4-C6-C7,112.2
C6-C7-O8,119.6
C6-C7-Si9,121.5
O8-C7-Si9,118.9

## C=CCC(=O)CC(=O)c1ccc(C(F)(F)F)cc1

bond,length (Å)
C1=C2,1.331
C2-C3,1.504
C3-C4,1.516
C4=O5,1.209
C4-C6,1.523
C6-C7,1.519
C7=O8,1.214
C7-C9,1.492
C9:C10,1.398
C10:C11,1.383
C11:C12,1.395
C12-C13,1.501
C13-F14,1.339
C13-F15,1.334
C13-F16,1.340
C12:C17,1.386
C17:C18,1.392
C18:C9,1.393
C1-H19,1.082
C1-H20,1.080
C2-H21,1.083
C3-H22,1.089
C3-H23,1.090
C6-H24,1.087
C6-H25,1.090
C10-H26,1.080
C11-H27,1.081
C17-H28,1.079
C18-H29,1.081

angle,value (degrees)
C1-C2-C3,123.8
C2-C3-C4,108.4
C3-C4-O5,121.8
C3-C4-C6,116.8
O5-C4-C6,121.3
C4-C6-C7,111.9
C6-C7-O8,120.5
C6-C7-C9,118.4
O8-C7-C9,121.1
C7-C9-C10,118.2
C7-C9-C18,122.0
C10-C9-C18,119.9
C9-C10-C11,120.2
C10-C11-C12,119.6

## C=CCC(=O)CC(=O)c1ccc(N)cc1

bond,length (Å)
C1=C2,1.332
C2-C3,1.503
C3-C4,1.516
C4=O5,1.210
C4-C6,1.520
C6-C7,1.524
C7=O8,1.218
C7-C9,1.477
C9:C10,1.397
C10:C11,1.385
C11:C12,1.397
C12-N13,1.384
C12:C14,1.402
C14:C15,1.380
C15:C9,1.400
C1-H16,1.080
C1-H17,1.082
C2-H18,1.084
C3-H19,1.090
C3-H20,1.089
C6-H21,1.088
C6-H22,1.086
C10-H23,1.081
C11-H24,1.082
N13-H25,1.005
N13-H26,1.005
C14-H27,1.082
C15-H28,1.081

angle,value (degrees)
C1-C2-C3,123.8
C2-C3-C4,109.4
C3-C4-O5,122.3
C3-C4-C6,115.8
O5-C4-C6,121.8
C4-C6-C7,110.2
C6-C7-O8,119.5
C6-C7-C9,118.6
O8-C7-C9,121.9
C7-C9-C10,122.7
C7-C9-C15,118.6
C10-C9-C15,118.7
C9-C10-C11,120.6
C10-C11-C12,120.5

## C=CCC(=O)CC(=O)c1ccco1

bond,length (Å)
C1=C2,1.331
C2-C3,1.505
C3-C4,1.517
C4=O5,1.209
C4-C6,1.521
C6-C7,1.519
C7=O8,1.214
C7-C9,1.461
C9:C10,1.367
C10:C11,1.423
C11:C12,1.360
C12:O13,1.350
O13:C9,1.359
C1-H14,1.080
C1-H15,1.082
C2-H16,1.083
C3-H17,1.089
C3-H18,1.090
C6-H19,1.090
C6-H20,1.087
C10-H21,1.076
C11-H22,1.075
C12-H23,1.074

angle,value (degrees)
C1-C2-C3,123.8
C2-C3-C4,108.8
C3-C4-O5,121.9
C3-C4-C6,116.7
O5-C4-C6,121.4
C4-C6-C7,111.0
C6-C7-O8,121.9
C6-C7-C9,115.3
O8-C7-C9,122.7
C7-C9-C10,131.8
C7-C9-O13,117.9
C10-C9-O13,110.3
C9-C10-C11,106.1
C10-C11-C12,105.7